Calculated geometry (gas phase, Å, at the energy minimum)

C#C/C=C(/O)CC#N, C6H5NO:

13
C#C/C=C(/O)CC#N C6H5NO
H -2.52 0.71 -2.83
N 1.47 -2.98 0.31
C 0.14 1.24 -0.33
C -0.88 1.02 -1.29
O 1.47 0.52 1.51
C -1.76 0.85 -2.11
H -0.54 -1.08 1.79
C 0.49 0.34 0.60
C 0.75 -2.10 0.51
C -0.18 -0.99 0.77
H 1.92 1.35 1.34
H 0.67 2.19 -0.37
H -1.02 -1.07 0.09

Rotational constants (GHz): 3.145, 1.393, 1.043

C#C/C=C(\O)CC#N, C6H5NO:

13
C#C/C=C(\O)CC#N C6H5NO
C -0.25 0.45 0.68
H -0.38 -0.55 -2.39
C 0.16 -0.32 -0.35
C 0.24 0.11 -1.78
C -0.28 -0.09 1.99
C -0.28 -0.63 3.07
H -0.29 -1.06 4.04
C -0.17 1.49 -2.00
H 0.49 -1.84 0.72
H -0.56 1.47 0.50
O 0.55 -1.60 -0.21
H 1.27 -0.02 -2.13
N -0.50 2.59 -2.15

Rotational constants (GHz): 4.357, 1.209, 0.952

CC(=O)Oc1cccc(CCCO)c1, C11H14O3:

28
CC(=O)Oc1cccc(CCCO)c1 C11H14O3
H -1.46 1.16 0.61
C -0.57 -2.09 -1.27
O 0.17 2.33 1.13
H -1.95 0.45 2.89
C -0.08 -0.98 1.26
C 1.14 0.63 -2.49
H -0.70 1.51 3.55
H -1.82 2.55 1.64
H -2.03 -3.29 -0.28
H 1.88 1.93 -3.99
C -1.09 1.76 1.45
H -0.01 -0.91 3.40
H 1.07 0.21 2.59
C 0.08 -0.23 2.55
C -1.05 -1.96 1.09
C 0.40 -1.11 -1.09
O 1.12 -0.69 -2.22
C -0.96 0.89 2.69
H 1.61 0.25 -4.53
C 0.67 -0.58 0.16
H 1.43 0.18 0.27
O 0.59 1.48 -1.83
C -1.28 -2.52 -0.16
H -1.64 -2.28 1.94
H 3.00 0.63 -3.52
H 0.27 2.30 0.17
C 1.96 0.89 -3.72
H -0.74 -2.49 -2.26

Rotational constants (GHz): 0.963, 0.552, 0.386

CO[C@@H]1CC[C@@H](B(O)O)CC[C@@H]1S, C8H17BO3S:

30
CO[C@@H]1CC[C@@H](B(O)O)CC[C@@H]1S C8H17BO3S
H -0.19 -3.58 0.83
H -0.74 0.95 -2.78
C 0.65 -2.93 0.61
H -1.47 2.16 -0.91
H 1.45 -3.51 0.13
H 0.27 2.15 -0.73
O -0.94 2.68 2.53
H -3.35 1.49 0.87
H 1.53 0.36 -2.23
C -0.78 0.89 0.71
H 1.04 -2.51 1.54
B -1.59 1.90 1.62
C -0.57 0.46 -1.82
H 0.96 1.29 1.92
H -1.39 -0.24 -1.67
H 0.31 -0.31 2.10
C -0.62 1.50 -0.70
H 2.14 0.78 -0.05
H -1.40 -0.00 0.58
O 0.18 -1.92 -0.26
C 1.21 -1.03 -0.67
O -2.94 2.08 1.51
C 0.54 0.46 1.36
H -1.55 3.27 2.99
H -0.23 -2.32 -2.74
H 2.08 -1.63 -0.96
C 0.73 -0.33 -1.94
S 0.64 -1.50 -3.33
C 1.64 -0.06 0.43
H 2.40 -0.54 1.05

Rotational constants (GHz): 1.139, 0.399, 0.347

CO[C@@H]1CC[C@@H](B(O)O)CC[C@H]1S, C8H17BO3S:

30
CO[C@@H]1CC[C@@H](B(O)O)CC[C@H]1S C8H17BO3S
C -1.21 0.59 -1.52
C 0.64 0.10 1.23
C -1.29 1.14 -0.08
O 1.42 -2.16 1.15
H -0.24 -0.83 -2.77
C 0.15 -1.47 -0.75
C 1.13 -1.03 0.33
H 0.79 1.76 -0.16
C -0.06 -0.37 -1.80
H 2.05 -0.72 -0.18
H 2.83 -3.04 2.29
C 2.73 -2.15 1.67
H -2.15 0.09 -1.76
H -2.81 3.91 1.09
H -0.02 2.12 1.35
H -1.80 0.38 0.53
H 3.47 -2.19 0.86
H -0.80 -1.75 -0.29
H -0.14 -0.33 1.88
H 2.92 -1.28 2.29
H -1.11 1.42 -2.23
C 0.08 1.36 0.57
H -3.18 2.13 -1.67
O -3.18 2.73 -0.92
H 0.88 0.18 -1.90
H 1.46 0.37 1.89
B -2.24 2.40 0.02
S 0.79 -2.91 -1.66
O -2.16 3.21 1.12
H 1.06 -3.66 -0.58

Rotational constants (GHz): 1.206, 0.369, 0.295

CO[C@@H]1CC[C@H](B(O)O)CC[C@H]1S, C8H17BO3S:

30
CO[C@@H]1CC[C@H](B(O)O)CC[C@H]1S C8H17BO3S
H -0.58 0.69 -1.16
C -0.82 0.37 1.57
H 0.93 1.58 -1.16
H 0.20 4.49 0.74
H 1.33 3.42 -0.09
C 0.18 1.22 0.79
H 1.31 3.47 1.68
H 1.14 1.19 1.31
O -0.05 -1.39 -3.36
H -1.70 -1.26 -0.26
H -1.02 2.17 3.09
C -0.56 -1.14 1.54
C 0.39 0.77 -0.66
H -1.81 0.56 1.16
H 1.84 -0.50 -1.64
C 1.19 -0.53 -0.76
H 0.46 -0.60 -3.20
H 0.98 -2.64 -0.51
O -0.33 2.55 0.82
B -0.22 -2.16 -2.24
H 0.46 -1.35 1.86
H -1.24 -3.44 -3.28
H -1.18 -2.81 0.32
S -0.83 0.87 3.32
C -0.85 -1.78 0.18
O -0.93 -3.31 -2.38
C 0.34 -1.80 -0.81
H -1.22 -1.59 2.28
H 1.88 -0.57 0.08
C 0.69 3.52 0.78

Rotational constants (GHz): 1.158, 0.390, 0.313